## Computed electron affinities of radicals (isolated molecules, 298.15 K, from a machine-learned potential, ±0.5 kcal/mol)

{"radical": "O=C=C[CH]C=O", "anion": "O=C=C[CH-]C=O", "electron_affinity_kcal_per_mol": 39.8}
{"radical": "[CH2]C(=O)Oc1cc(CO)on1", "anion": "[CH2-]C(=O)Oc1cc(CO)on1", "electron_affinity_kcal_per_mol": 58.4}
{"radical": "CC(=O)Oc1cc(C[O])on1", "anion": "CC(=O)Oc1cc(C[O-])on1", "electron_affinity_kcal_per_mol": 61.2}